# Calculated torsional energies (gas phase, the rest relaxed at each angle, atoms numbered as in the SMILES, hydrogens last, ±0.1 kcal/mol)

## NCC1C=CNC=C1

N1-C2-C3-C4 angle (degrees)  relative energy (kcal/mol)
0                            5.1
30                           2.4
60                           0.0
90                           1.9
120                          3.8
150                          1.8
180                          0.7
210                          1.8
240                          3.8
270                          1.9
300                          0.0
330                          2.4

## N=C/C=C/[C@@H]1CO1

N1-C2-C3-C4 angle (degrees)  relative energy (kcal/mol)
0                            3.1
30                           2.7
60                           3.8
90                           5.8
120                          4.6
150                          1.3
180                          0.0
210                          1.4
240                          4.6
270                          5.8
300                          3.9
330                          2.8

## Cc1cccc(Oc2ccccc2)c1

C5-C6-O7-C8 angle (degrees)  relative energy (kcal/mol)
0                            0.2
30                           0.0
60                           0.0
90                           0.2
120                          0.1
150                          0.0
180                          0.2
210                          0.0
240                          0.1
270                          0.2
300                          0.0
330                          0.0

## Cc1ccc(/C=C/C2CC2)cc1

C4-C5-C6-C7 angle (degrees)  relative energy (kcal/mol)
0                            0.0
30                           0.2
60                           2.1
90                           3.6
120                          2.0
150                          0.2
180                          0.1
210                          0.2
240                          2.0
270                          3.6
300                          2.1
330                          0.2

## N#CCS

C2-C3-S4-H7 angle (degrees)  relative energy (kcal/mol)
0                            1.4
30                           0.7
60                           0.0
90                           0.7
120                          1.7
150                          1.5
180                          1.1
210                          1.5
240                          1.7
270                          0.7
300                          0.0
330                          0.7